# Computed effects of one substituent (gas phase, 298.15 K, from a machine-learned potential, ±3 kJ/mol)

## Bond dissociation enthalpy

substituent	molecule	product	bond dissociation enthalpy (kJ/mol)
2-furyl	COCCSCc1ccco1	COC[CH]SCc1ccco1 + [H]	395.0
2-hydroxyethyl	COCCSCCCO	COC[CH]SCCCO + [H]	397.2
propynyl	CC#CCSCCOC	CC#CCS[CH]COC + [H]	390.5
oxiranyl	COCCSCC1CO1	COC[CH]SCC1CO1 + [H]	391.3
methoxymethyl	COCCSCCOC	COC[CH]SCCOC + [H]	387.8
methyl	CCSCCOC	CCS[CH]COC + [H]	388.9
trifluoromethyl	COCCSCC(F)(F)F	COC[CH]SCC(F)(F)F + [H]	399.1
H	COCCSC	COC[CH]SC + [H]	387.6

substituent	molecule	product	bond dissociation enthalpy (kJ/mol)
methylsulfonyl	C#Cc1cccc(NC(=O)CS(C)(=O)=O)c1	C#Cc1cccc(NC(=O)[CH]S(C)(=O)=O)c1 + [H]	416.7
carbamoyl	C#Cc1cccc(NC(=O)CC(N)=O)c1	C#Cc1cccc(NC(=O)[CH]C(N)=O)c1 + [H]	386.5
cyano	C#Cc1cccc(NC(=O)CC#N)c1	C#Cc1cccc(NC(=O)[CH]C#N)c1 + [H]	381.3
carboxy	C#Cc1cccc(NC(=O)CC(=O)O)c1	C#Cc1cccc(NC(=O)[CH]C(=O)O)c1 + [H]	386.3
amino	C#Cc1cccc(NC(=O)CN)c1	C#Cc1cccc(NC(=O)[CH]N)c1 + [H]	355.8
formyl	C#Cc1cccc(NC(=O)CC=O)c1	C#Cc1cccc(NC(=O)[CH]C=O)c1 + [H]	374.7
nitro	C#Cc1cccc(NC(=O)C[N+](=O)[O-])c1	C#Cc1cccc(NC(=O)[CH][N+](=O)[O-])c1 + [H]	398.9
isopropyl	C#Cc1cccc(NC(=O)CC(C)C)c1	C#Cc1cccc(NC(=O)[CH]C(C)C)c1 + [H]	393.5
tert-butyl	C#Cc1cccc(NC(=O)CC(C)(C)C)c1	C#Cc1cccc(NC(=O)[CH]C(C)(C)C)c1 + [H]	395.6
acetyl	C#Cc1cccc(NC(=O)CC(C)=O)c1	C#Cc1cccc(NC(=O)[CH]C(C)=O)c1 + [H]	379.2
hydroxymethyl	C#Cc1cccc(NC(=O)CCO)c1	C#Cc1cccc(NC(=O)[CH]CO)c1 + [H]	400.4
ethyl	C#Cc1cccc(NC(=O)CCC)c1	C#Cc1cccc(NC(=O)[CH]CC)c1 + [H]	392.2

## Hydrogenation of the C=O bond with [H][H]

substituent	molecule	product	reaction enthalpy (kJ/mol)
cyclobutyl	O=C(CCCO)CC1CCC1	OCCCC(O)CC1CCC1	-53.4
acetoxy	CC(=O)OCC(=O)CCCO	CC(=O)OCC(O)CCCO	-64.4
H	CC(=O)CCCO	CC(O)CCCO	-55.4
4-methoxyphenyl	COc1ccc(CC(=O)CCCO)cc1	COc1ccc(CC(O)CCCO)cc1	-63.3
4-methylphenyl	Cc1ccc(CC(=O)CCCO)cc1	Cc1ccc(CC(O)CCCO)cc1	-55.4
methylsulfonyl	CS(=O)(=O)CC(=O)CCCO	CS(=O)(=O)CC(O)CCCO	-66.9
4-(trifluoromethyl)phenyl	O=C(CCCO)Cc1ccc(C(F)(F)F)cc1	OCCCC(O)Cc1ccc(C(F)(F)F)cc1	-56.1
isopropenyl	C=C(C)CC(=O)CCCO	C=C(C)CC(O)CCCO	-58.2